# Geometry, computed (isolated molecules, Å, at the energy minimum)

31
C13H15FO2
C -0.994 0.347 0.019
H 0.641 4.404 0.881
C 1.175 -2.744 0.215
H 3.216 -3.251 0.713
H -0.520 2.798 -0.628
C -0.762 2.827 0.435
H -0.733 0.496 -1.017
C 2.086 -2.569 -2.410
H 0.221 3.401 2.273
C -1.040 1.418 0.861
H -1.499 0.323 2.295
H 2.461 -2.510 -3.420
F 4.234 -3.138 -1.654
H -1.801 4.715 0.321
H -1.711 -1.887 -1.384
O -1.340 1.292 2.146
C -1.273 -0.981 0.504
H 0.821 -2.808 1.236
O -1.561 -1.207 1.688
H 0.066 -2.066 -2.908
C 2.513 -2.991 -0.064
H 1.326 2.783 1.042
C -1.168 -2.133 -0.471
C 0.750 -2.323 -2.109
C 0.279 -2.410 -0.802
H -2.277 3.715 1.697
C 0.434 3.386 1.206
H -2.850 3.315 0.075
C -2.002 3.695 0.644
H -1.634 -3.000 -0.006
C 2.942 -2.898 -1.377

Structure: CC(C)/C(O)=C/C(=O)Cc1ccc(F)cc1

26
C10H13Cl2P
H 0.596 2.186 -1.909
H -1.466 1.337 1.245
C 0.296 -2.903 0.343
C -1.757 0.547 0.554
C 1.459 -1.650 2.051
C 0.560 -1.885 -0.567
Cl 0.822 2.552 0.376
H -1.823 3.259 -0.464
H -0.250 -3.786 0.047
H 0.202 -1.979 -1.584
C 1.715 -0.643 1.129
C 1.259 -0.740 -0.186
C -2.116 2.609 -1.288
H 1.809 -1.572 3.070
C 0.744 -2.770 1.650
P -1.317 0.963 -1.174
H 1.385 -0.017 -2.183
Cl 0.416 -4.028 2.795
H -3.197 2.473 -1.269
C 1.469 0.379 -1.168
H -1.297 -0.390 0.858
H 2.267 0.233 1.440
C 0.451 1.519 -1.059
H 2.469 0.800 -1.061
H -1.855 3.083 -2.234
H -2.840 0.424 0.589

Structure: CP(C)[C@@H](Cl)Cc1ccc(Cl)cc1

30
C13H13NO2S
H -3.596 1.206 -0.585
C -0.297 -3.317 0.605
H 0.663 4.304 1.635
C 0.314 -2.073 0.476
H -2.575 -0.722 0.616
H 1.671 -0.890 -0.694
C 0.012 -0.954 1.446
C -2.555 1.224 -0.297
S 0.662 3.611 -0.612
C -0.642 0.206 0.747
C -0.436 2.268 -0.199
N 0.129 1.256 0.457
C 1.201 -1.859 -0.581
H 1.069 -4.908 -2.057
C 1.426 3.982 0.933
H 1.945 3.095 1.282
H 0.931 -0.594 1.905
H 2.161 -2.699 -2.301
C 1.471 -2.876 -1.488
H -2.134 3.203 -1.105
H -0.984 -3.492 1.423
C -0.027 -4.337 -0.303
H 2.124 4.789 0.725
C 0.857 -4.118 -1.351
O -0.161 4.720 -1.001
C -1.990 0.155 0.375
C -1.759 2.329 -0.595
H -0.506 -5.299 -0.189
H -0.642 -1.326 2.235
O 1.667 3.116 -1.502

Structure: CS(=O)(=O)c1cccc(Cc2ccccc2)n1